Computed conformers (gas phase, atoms numbered as in the SMILES, hydrogens last, machine-learned potential, ±0.4 kJ/mol):

**Cc1ccc(/C=C/C(=O)CN)cc1**

{"conformer": "1", "shape": "C4-C5-C6-C7 0°; C6-C7-C8-O9 0°; C7-C8-C10-N11 -177°; C8-C10-N11-H23 -53°", "delta_e_kj_per_mol": 0.00}
{"conformer": "2", "shape": "C4-C5-C6-C7 1°; C6-C7-C8-O9 -180°; C7-C8-C10-N11 -178°; C8-C10-N11-H23 61°", "delta_e_kj_per_mol": 0.46}
{"conformer": "3", "shape": "C4-C5-C6-C7 175°; C6-C7-C8-O9 -179°; C7-C8-C10-N11 174°; C8-C10-N11-H23 11°; hydrogen bond N11-H···O9 2.13 Å", "delta_e_kj_per_mol": 4.23}

**Cc1ccc(/C=C\C(=O)CN)cc1**

{"conformer": "1", "shape": "C4-C5-C6-C7 -35°; C6-C7-C8-O9 127°; C7-C8-C10-N11 167°; C8-C10-N11-H23 41°", "delta_e_kj_per_mol": 0.00}
{"conformer": "2", "shape": "C4-C5-C6-C7 -1°; C6-C7-C8-O9 1°; C7-C8-C10-N11 -180°; C8-C10-N11-H23 56°", "delta_e_kj_per_mol": 1.11}
{"conformer": "3", "shape": "C4-C5-C6-C7 151°; C6-C7-C8-O9 130°; C7-C8-C10-N11 159°; C8-C10-N11-H23 156°", "delta_e_kj_per_mol": 1.66}
{"conformer": "4", "shape": "C4-C5-C6-C7 83°; C6-C7-C8-O9 -176°; C7-C8-C10-N11 175°; C8-C10-N11-H23 -59°", "delta_e_kj_per_mol": 6.36}
{"conformer": "5", "shape": "C4-C5-C6-C7 123°; C6-C7-C8-O9 167°; C7-C8-C10-N11 -155°; C8-C10-N11-H23 -154°", "delta_e_kj_per_mol": 7.87}

**Nc1ccc(CSCCCl)cc1**

{"conformer": "1", "shape": "H13-N1-C2-C3 156°; C4-C5-C6-S7 -70°; C5-C6-S7-C8 -57°; C6-S7-C8-C9 91°; S7-C8-C9-Cl10 179°", "delta_e_kj_per_mol": 0.00}
{"conformer": "2", "shape": "H13-N1-C2-C3 -26°; C4-C5-C6-S7 112°; C5-C6-S7-C8 -53°; C6-S7-C8-C9 -73°; S7-C8-C9-Cl10 179°", "delta_e_kj_per_mol": 1.28}
{"conformer": "3", "shape": "H13-N1-C2-C3 27°; C4-C5-C6-S7 67°; C5-C6-S7-C8 54°; C6-S7-C8-C9 92°; S7-C8-C9-Cl10 -70°", "delta_e_kj_per_mol": 5.62}
{"conformer": "4", "shape": "H13-N1-C2-C3 26°; C4-C5-C6-S7 120°; C5-C6-S7-C8 -52°; C6-S7-C8-C9 -63°; S7-C8-C9-Cl10 -62°", "delta_e_kj_per_mol": 7.67}
{"conformer": "5", "shape": "H13-N1-C2-C3 157°; C4-C5-C6-S7 -89°; C5-C6-S7-C8 -177°; C6-S7-C8-C9 -77°; S7-C8-C9-Cl10 178°", "delta_e_kj_per_mol": 8.05}

**COC(=O)[C@@H]1C[C@@H]1/C=C/c1cccs1**

{"conformer": "1", "shape": "C1-O2-C3-O4 1°; O2-C3-C5-C6 -161°; C6-C7-C8-C9 149°; C8-C9-C10-C11 179°", "delta_e_kj_per_mol": 0.00}
{"conformer": "2", "shape": "C1-O2-C3-O4 1°; O2-C3-C5-C6 -163°; C6-C7-C8-C9 150°; C8-C9-C10-C11 179°", "delta_e_kj_per_mol": 0.04}
{"conformer": "3", "shape": "C1-O2-C3-O4 0°; O2-C3-C5-C6 -162°; C6-C7-C8-C9 150°; C8-C9-C10-C11 -5°", "delta_e_kj_per_mol": 3.61}
{"conformer": "4", "shape": "C1-O2-C3-O4 0°; O2-C3-C5-C6 -161°; C6-C7-C8-C9 150°; C8-C9-C10-C11 12°", "delta_e_kj_per_mol": 4.05}
{"conformer": "5", "shape": "C1-O2-C3-O4 -5°; O2-C3-C5-C6 8°; C6-C7-C8-C9 23°; C8-C9-C10-C11 -176°", "delta_e_kj_per_mol": 11.74}

**COC(=O)[C@@H]1C[C@H]1/C=C\c1cccs1**

{"conformer": "1", "shape": "C1-O2-C3-O4 1°; O2-C3-C5-C6 -152°; C6-C7-C8-C9 165°; C8-C9-C10-C11 177°", "delta_e_kj_per_mol": 0.00}
{"conformer": "2", "shape": "C1-O2-C3-O4 0°; O2-C3-C5-C6 -143°; C6-C7-C8-C9 153°; C8-C9-C10-C11 6°", "delta_e_kj_per_mol": 4.98}
{"conformer": "3", "shape": "C1-O2-C3-O4 1°; O2-C3-C5-C6 -142°; C6-C7-C8-C9 144°; C8-C9-C10-C11 14°", "delta_e_kj_per_mol": 5.12}
{"conformer": "4", "shape": "C1-O2-C3-O4 1°; O2-C3-C5-C6 -142°; C6-C7-C8-C9 139°; C8-C9-C10-C11 18°", "delta_e_kj_per_mol": 5.13}
{"conformer": "5", "shape": "C1-O2-C3-O4 1°; O2-C3-C5-C6 -144°; C6-C7-C8-C9 134°; C8-C9-C10-C11 22°", "delta_e_kj_per_mol": 5.24}

**C=C[C@@H](S/C=C\C(N)=O)c1ccncc1**

{"conformer": "1", "shape": "C1-C2-C3-S4 117°; C2-C3-S4-C5 -61°; C3-S4-C5-C6 -177°; C5-C6-C7-N8 179°; C6-C7-N8-H22 -173°", "delta_e_kj_per_mol": 0.00}
{"conformer": "2", "shape": "C1-C2-C3-S4 111°; C2-C3-S4-C5 176°; C3-S4-C5-C6 -180°; C5-C6-C7-N8 180°; C6-C7-N8-H22 -11°", "delta_e_kj_per_mol": 1.76}
{"conformer": "3", "shape": "C1-C2-C3-S4 115°; C2-C3-S4-C5 -61°; C3-S4-C5-C6 -162°; C5-C6-C7-N8 17°; C6-C7-N8-H22 173°", "delta_e_kj_per_mol": 8.74}
{"conformer": "4", "shape": "C1-C2-C3-S4 -3°; C2-C3-S4-C5 -68°; C3-S4-C5-C6 167°; C5-C6-C7-N8 -17°; C6-C7-N8-H22 -174°", "delta_e_kj_per_mol": 12.90}
{"conformer": "5", "shape": "C1-C2-C3-S4 111°; C2-C3-S4-C5 172°; C3-S4-C5-C6 55°; C5-C6-C7-N8 41°; C6-C7-N8-H22 -11°", "delta_e_kj_per_mol": 15.36}